**Isomers, computed (isolated molecules, 298.15 K)**

C16H30N2O3S2 (±0.3 kcal/mol):

isomer	enthalpy above the lowest of these (kcal/mol)
COC(=O)[C@@H]1CC[C@@H](C)[C@@]1(S)O[C@H]1CCNC[C@@H]1N(C)CSC	0.0
COC(=O)[C@@H]1CC[C@H](C)[C@@]1(S)O[C@H]1CCNC[C@@H]1N(C)CSC	0.9
COC(=O)[C@@H]1CC[C@@H](C)[C@@]1(S)O[C@H]1CCNC[C@H]1N(C)CSC	1.2
COC(=O)[C@@H]1CC[C@@H](C)[C@]1(S)O[C@H]1CCNC[C@H]1N(C)CSC	2.1

C17H24F2S (±0.3 kcal/mol):

isomer	enthalpy above the lowest of these (kcal/mol)
C#C[C@@H]1CCCC[C@@H](/C=C/[C@@H]2C[C@H](SC(F)F)[C@@H]2C)C1	0.0
C#C[C@@H]1CCCC[C@@H](/C=C/[C@@H]2C[C@@H](SC(F)F)[C@@H]2C)C1	0.3
C#C[C@@H]1CCCC[C@@H](/C=C/[C@H]2C[C@H](SC(F)F)[C@H]2C)C1	0.8
C#C[C@@H]1CCCC[C@@H](/C=C\[C@@H]2C[C@@H](SC(F)F)[C@@H]2C)C1	1.3

C12H20N4O4S2 (±0.9 kcal/mol):

isomer	enthalpy above the lowest of these (kcal/mol)
CS[C@@H]1N[C@@]2(C(=O)N[C@]34NCO[C@H]3CCO4)NCSC[C@@H]2O1	0.0
O=S(=O)(N[C@@H]1SCC[C@@H]2NCCC[C@H](O)C[C@H]21)c1cnon1	55.7